Distorted molecules: calculated positions (Å), relaxed positions (Å), forces (eV/Å, ±0.009) and work on the way back, half of force times distance (eV); atoms in the order of the SMILES, hydrogens last

Cc1ccc(C(C)C)[nH]1

22
positions, relaxed positions, forces, work
C -0.578 -1.374 -2.895 -0.552 -1.401 -2.910 3.448 -2.999 -2.682 0.105
C -0.246 -0.370 -2.009 -0.160 -0.337 -1.945 2.368 4.409 7.034 0.400
C 0.279 0.958 -2.043 0.284 0.945 -2.143 -2.288 -4.100 -11.894 0.616
C 0.499 1.513 -0.926 0.515 1.526 -0.862 1.967 4.953 7.229 0.279
C 0.234 0.672 0.087 0.205 0.585 0.088 -1.888 -5.195 1.638 0.254
C 0.223 0.694 1.627 0.260 0.644 1.580 1.104 -4.382 -3.002 0.201
C 1.241 -0.447 2.112 1.247 -0.375 2.151 2.022 6.806 -0.165 0.248
C -1.117 0.499 2.222 -1.121 0.466 2.211 -0.499 -1.992 -0.682 0.038
N -0.180 -0.625 -0.541 -0.205 -0.543 -0.587 2.890 9.947 -5.499 0.498
H -0.465 -1.075 -3.920 -0.440 -1.030 -3.925 0.219 0.350 -0.515 0.012
H 0.119 -2.282 -2.777 0.070 -2.291 -2.807 -0.691 1.153 -0.184 0.015
H -1.492 -1.786 -2.850 -1.593 -1.703 -2.778 -3.585 -1.125 0.612 0.156
H 0.397 1.425 -3.120 0.428 1.411 -3.103 -0.127 -0.713 2.418 0.024
H 0.866 2.532 -0.678 0.868 2.522 -0.654 -0.347 -0.844 -0.635 -0.004
H 0.573 1.602 1.846 0.622 1.644 1.826 1.604 3.490 1.320 0.099
H 2.258 -0.256 1.649 2.239 -0.243 1.722 -1.178 -0.218 0.531 0.029
H 0.956 -1.346 1.881 0.920 -1.394 1.936 -1.844 -4.924 -1.334 0.115
H 1.330 -0.320 3.161 1.320 -0.276 3.235 0.223 -0.203 1.120 0.036
H -1.505 -0.528 2.008 -1.516 -0.530 2.006 0.263 0.712 0.004 -0.002
H -1.801 1.185 1.792 -1.827 1.195 1.816 -0.820 0.748 0.051 0.015
H -1.032 0.541 3.276 -1.068 0.583 3.293 -0.256 0.437 1.143 0.024
H -0.486 -1.394 -0.212 -0.496 -1.398 -0.152 -2.585 -6.310 3.491 0.130

Sum of the work: 3.287 eV. Energy above the relaxed shape: 3.159 eV

CC(C)C1=C[C@H](c2ccc(N)cc2)C1

31
positions, relaxed positions, forces, work
C 2.302 -3.301 0.405 2.252 -3.328 0.385 -1.760 -0.940 -1.791 0.075
C 2.687 -1.843 0.290 2.665 -1.866 0.289 -0.683 0.171 0.365 0.005
C 3.112 -1.509 -1.127 3.113 -1.509 -1.129 0.236 -0.314 -0.452 0.001
C 1.543 -0.934 0.742 1.566 -0.963 0.732 2.668 -0.616 -1.124 0.045
C 0.325 -1.121 1.189 0.325 -1.141 1.215 -1.293 -0.030 1.132 0.015
C 0.047 0.366 1.411 0.044 0.339 1.389 -0.138 -0.676 -2.097 0.032
C -1.077 0.940 0.569 -1.097 0.941 0.624 0.410 1.026 3.398 0.090
C -1.432 0.492 -0.639 -1.455 0.466 -0.638 -0.835 -1.349 -2.485 0.026
C -2.489 1.000 -1.391 -2.484 1.048 -1.364 -0.649 2.761 1.717 0.088
C -3.211 2.149 -0.872 -3.193 2.134 -0.845 1.840 -1.940 0.965 0.044
N -4.289 2.671 -1.556 -4.273 2.681 -1.549 -0.445 1.188 0.148 0.003
C -2.839 2.604 0.436 -2.846 2.614 0.416 -1.224 0.086 -1.511 0.020
C -1.827 1.977 1.128 -1.814 2.022 1.134 0.420 1.281 0.907 0.034
C 1.476 0.560 0.787 1.485 0.550 0.793 0.717 0.841 0.649 0.001
H 1.394 -3.541 -0.317 1.410 -3.527 -0.277 1.693 0.478 1.395 0.045
H 3.115 -3.966 0.093 3.073 -3.982 0.092 -0.077 0.193 0.047 0.000
H 1.997 -3.594 1.401 1.953 -3.589 1.400 -0.072 0.069 0.259 0.002
H 3.553 -1.710 0.946 3.516 -1.696 0.959 -0.090 0.359 0.083 0.005
H 2.302 -1.674 -1.835 2.300 -1.682 -1.836 -0.161 -0.136 0.031 0.001
H 3.959 -2.133 -1.450 3.961 -2.124 -1.428 -0.225 0.149 0.166 0.002
H 3.401 -0.478 -1.244 3.408 -0.464 -1.200 0.184 0.432 0.113 0.006
H -0.245 -1.999 1.432 -0.276 -2.016 1.422 -0.207 -0.186 -0.035 0.005
H -0.003 0.656 2.434 -0.012 0.651 2.434 -0.218 0.319 0.727 0.000
H -0.939 -0.370 -1.047 -0.920 -0.377 -1.057 0.416 -0.265 -0.168 0.006
H -2.716 0.671 -2.371 -2.750 0.655 -2.338 -0.158 -0.550 -0.694 -0.004
H -4.462 3.656 -1.344 -4.463 3.643 -1.319 0.029 -0.611 -0.026 0.004
H -4.202 2.568 -2.545 -4.213 2.557 -2.546 -0.049 -0.136 -0.486 0.001
H -3.409 3.449 0.852 -3.391 3.449 0.840 0.411 -0.451 -0.046 0.004
H -1.552 2.430 2.114 -1.561 2.411 2.113 -0.204 -0.751 -0.880 0.008
H 1.488 1.087 -0.168 1.480 1.060 -0.170 -0.141 -0.099 -0.057 0.002
H 2.220 1.060 1.444 2.197 1.042 1.460 -0.399 -0.304 -0.253 0.005

Sum of the work: 0.570 eV. Energy above the relaxed shape: 0.579 eV